# Bond lengths and angles (computed, gas phase, atoms numbered as in the SMILES, hydrogens last)

## N#CC(F)(F)[C@@H](F)c1ccnc(OCCC(=O)c2cnns2)c1

bond     length (Å)
N1#C2    1.155
C2-C3    1.480
C3-F4    1.349
C3-F5    1.344
C3-C6    1.532
C6-F7    1.371
C6-C8    1.501
C8:C9    1.401
C9:C10   1.379
C10:N11  1.345
N11:C12  1.319
C12-O13  1.346
O13-C14  1.431
C14-C15  1.526
C15-C16  1.512
C16=O17  1.213
C16-C18  1.481
C18:C19  1.375
C19:N20  1.361
N20:N21  1.293
N21:S22  1.672
C12:C23  1.402
C23:C8   1.377
S22:C18  1.694

angle      value (degrees)
N1-C2-C3   177.4
C2-C3-F4   109.3
C2-C3-F5   109.1
C2-C3-C6   112.5
F4-C3-F5   107.7
F4-C3-C6   108.8
F5-C3-C6   109.3
C3-C6-F7   106.3
C3-C6-C8   112.5
F7-C6-C8   111.0
C6-C8-C9   120.4
C6-C8-C23  120.2
C9-C8-C23  119.4
C8-C9-C10  118.0

## CC[C@@H]1OC[C@@H]2C[C@@H](C(=O)C[C@@H]3CCOC3)N[C@H]2S1

bond     length (Å)
C1-C2    1.522
C2-C3    1.525
C3-O4    1.410
O4-C5    1.423
C5-C6    1.511
C6-C7    1.523
C7-C8    1.568
C8-C9    1.518
C9=O10   1.213
C9-C11   1.509
C11-C12  1.519
C12-C13  1.545
C13-C14  1.527
C14-O15  1.417
O15-C16  1.420
C8-N17   1.469
N17-C18  1.457
C18-S19  1.799
S19-C3   1.840
C18-C6   1.520
C16-C12  1.540

angle      value (degrees)
C1-C2-C3   111.9
C2-C3-O4   113.3
C2-C3-S19  111.9
O4-C3-S19  113.8
C3-O4-C5   115.9
O4-C5-C6   109.9
C5-C6-C7   118.8
C5-C6-C18  111.8
C7-C6-C18  100.4
C6-C7-C8   102.2
C7-C8-C9   109.9
C7-C8-N17  107.6
C9-C8-N17  110.7
C8-C9-O10  121.1

## CC[C@@H]1OC[C@@H]2C[C@H](C(=O)C[C@@H]3CCOC3)N[C@H]2S1

bond     length (Å)
C1-C2    1.522
C2-C3    1.526
C3-O4    1.413
O4-C5    1.422
C5-C6    1.512
C6-C7    1.523
C7-C8    1.551
C8-C9    1.519
C9=O10   1.213
C9-C11   1.511
C11-C12  1.521
C12-C13  1.532
C13-C14  1.536
C14-O15  1.431
O15-C16  1.420
C8-N17   1.468
N17-C18  1.452
C18-S19  1.808
S19-C3   1.837
C18-C6   1.515
C16-C12  1.521

angle      value (degrees)
C1-C2-C3   111.8
C2-C3-O4   113.1
C2-C3-S19  112.9
O4-C3-S19  113.1
C3-O4-C5   116.0
O4-C5-C6   110.5
C5-C6-C7   118.4
C5-C6-C18  111.2
C7-C6-C18  100.6
C6-C7-C8   101.8
C7-C8-C9   111.4
C7-C8-N17  106.3
C9-C8-N17  112.6
C8-C9-O10  121.2

## CC[C@@H]1OC[C@H]2C[C@@H](C(=O)C[C@@H]3CCOC3)N[C@H]2S1

bond     length (Å)
C1-C2    1.522
C2-C3    1.517
C3-O4    1.404
O4-C5    1.415
C5-C6    1.523
C6-C7    1.529
C7-C8    1.564
C8-C9    1.517
C9=O10   1.212
C9-C11   1.511
C11-C12  1.514
C12-C13  1.527
C13-C14  1.521
C14-O15  1.431
O15-C16  1.423
C8-N17   1.457
N17-C18  1.465
C18-S19  1.800
S19-C3   1.827
C18-C6   1.535
C16-C12  1.523

angle      value (degrees)
C1-C2-C3   114.1
C2-C3-O4   109.1
C2-C3-S19  109.4
O4-C3-S19  112.0
C3-O4-C5   111.6
O4-C5-C6   113.0
C5-C6-C7   109.9
C5-C6-C18  112.8
C7-C6-C18  101.5
C6-C7-C8   104.2
C7-C8-C9   110.9
C7-C8-N17  107.4
C9-C8-N17  111.5
C8-C9-O10  121.6